Deprotonation enthalpy by substituent, computed (gas phase, 298.15 K, ±1.8 kJ/mol)

{"substituent": "bromo", "molecule": "CS(=O)(=O)COCBr", "product": "CS(=O)(=O)[CH-]OCBr", "deprotonation_enthalpy_kj_per_mol": 1499}
{"substituent": "dimethylamino", "molecule": "CN(C)COCS(C)(=O)=O", "product": "CN(C)CO[CH-]S(C)(=O)=O", "deprotonation_enthalpy_kj_per_mol": 1534}
{"substituent": "nitro", "molecule": "CS(=O)(=O)COC[N+](=O)[O-]", "product": "CS(=O)(=O)[CH-]OC[N+](=O)[O-]", "deprotonation_enthalpy_kj_per_mol": 1476}
{"substituent": "benzyl", "molecule": "CS(=O)(=O)COCCc1ccccc1", "product": "CS(=O)(=O)[CH-]OCCc1ccccc1", "deprotonation_enthalpy_kj_per_mol": 1534}
{"substituent": "acetamido", "molecule": "CC(=O)NCOCS(C)(=O)=O", "product": "CC(=O)NCO[CH-]S(C)(=O)=O", "deprotonation_enthalpy_kj_per_mol": 1497}
{"substituent": "carbamoyl", "molecule": "CS(=O)(=O)COCC(N)=O", "product": "CS(=O)(=O)[CH-]OCC(N)=O", "deprotonation_enthalpy_kj_per_mol": 1511}
{"substituent": "carboxy", "molecule": "CS(=O)(=O)COCC(=O)O", "product": "CS(=O)(=O)[CH-]OCC(=O)O", "deprotonation_enthalpy_kj_per_mol": 1486}
{"substituent": "fluoro", "molecule": "CS(=O)(=O)COCF", "product": "CS(=O)(=O)[CH-]OCF", "deprotonation_enthalpy_kj_per_mol": 1515}
{"substituent": "amino", "molecule": "CS(=O)(=O)COCN", "product": "CS(=O)(=O)[CH-]OCN", "deprotonation_enthalpy_kj_per_mol": 1521}
{"substituent": "isopropyl", "molecule": "CC(C)COCS(C)(=O)=O", "product": "CC(C)CO[CH-]S(C)(=O)=O", "deprotonation_enthalpy_kj_per_mol": 1540}
{"substituent": "trifluoromethyl", "molecule": "CS(=O)(=O)COCC(F)(F)F", "product": "CS(=O)(=O)[CH-]OCC(F)(F)F", "deprotonation_enthalpy_kj_per_mol": 1502}
{"substituent": "chloro", "molecule": "CS(=O)(=O)COCCl", "product": "CS(=O)(=O)[CH-]OCCl", "deprotonation_enthalpy_kj_per_mol": 1506}

{"substituent": "cyano", "molecule": "N#CCC(=O)CS", "product": "N#C[CH-]C(=O)CS", "deprotonation_enthalpy_kj_per_mol": 1388}
{"substituent": "mercapto", "molecule": "O=C(CS)CS", "product": "O=C([CH-]S)CS", "deprotonation_enthalpy_kj_per_mol": 1452}
{"substituent": "fluoro", "molecule": "O=C(CF)CS", "product": "O=C([CH-]F)CS", "deprotonation_enthalpy_kj_per_mol": 1483}
{"substituent": "aminomethyl", "molecule": "NCCC(=O)CS", "product": "NC[CH-]C(=O)CS", "deprotonation_enthalpy_kj_per_mol": 1486}
{"substituent": "acetoxy", "molecule": "CC(=O)OCC(=O)CS", "product": "CC(=O)O[CH-]C(=O)CS", "deprotonation_enthalpy_kj_per_mol": 1468}
{"substituent": "chloro", "molecule": "O=C(CS)CCl", "product": "O=C([CH-]Cl)CS", "deprotonation_enthalpy_kj_per_mol": 1454}
{"substituent": "trifluoromethyl", "molecule": "O=C(CS)CC(F)(F)F", "product": "O=C([CH-]C(F)(F)F)CS", "deprotonation_enthalpy_kj_per_mol": 1424}
{"substituent": "ethynyl", "molecule": "C#CCC(=O)CS", "product": "C#C[CH-]C(=O)CS", "deprotonation_enthalpy_kj_per_mol": 1423}
{"substituent": "azido", "molecule": "[N-]=[N+]=NCC(=O)CS", "product": "[N-]=[N+]=N[CH-]C(=O)CS", "deprotonation_enthalpy_kj_per_mol": 1435}
{"substituent": "dimethylamino", "molecule": "CN(C)CC(=O)CS", "product": "CN(C)[CH-]C(=O)CS", "deprotonation_enthalpy_kj_per_mol": 1488}
{"substituent": "nitrosooxy", "molecule": "O=NOCC(=O)CS", "product": "O=NO[CH-]C(=O)CS", "deprotonation_enthalpy_kj_per_mol": 1447}
{"substituent": "hydroxy", "molecule": "O=C(CO)CS", "product": "O=C([CH-]O)CS", "deprotonation_enthalpy_kj_per_mol": 1472}

{"substituent": "H", "molecule": "O=CC[SiH3]", "product": "O=C[CH-][SiH3]", "deprotonation_enthalpy_kj_per_mol": 1470}
{"substituent": "4-methoxyphenyl", "molecule": "COc1ccc([SiH2]CC=O)cc1", "product": "COc1ccc([SiH2][CH-]C=O)cc1", "deprotonation_enthalpy_kj_per_mol": 1458}
{"substituent": "aminomethyl", "molecule": "NC[SiH2]CC=O", "product": "NC[SiH2][CH-]C=O", "deprotonation_enthalpy_kj_per_mol": 1457}
{"substituent": "allyl", "molecule": "C=CC[SiH2]CC=O", "product": "C=CC[SiH2][CH-]C=O", "deprotonation_enthalpy_kj_per_mol": 1467}
{"substituent": "propynyl", "molecule": "CC#C[SiH2]CC=O", "product": "CC#C[SiH2][CH-]C=O", "deprotonation_enthalpy_kj_per_mol": 1470}
{"substituent": "hydroxy", "molecule": "O=CC[SiH2]O", "product": "O=C[CH-][SiH2]O", "deprotonation_enthalpy_kj_per_mol": 1441}